**Isomers (computed, isolated molecules, 298.15 K)**

C13H17NO (±0.2 kcal/mol)

| isomer | enthalpy above the lowest of these (kcal/mol) |
| --- | --- |
| CC(=O)/C=C/N(C)CCc1ccccc1 | 0.0 |
| CC(=O)/C=C\N(C)CCc1ccccc1 | 5.1 |

C12H11NOSi (±0.2 kcal/mol)

| isomer | enthalpy above the lowest of these (kcal/mol) |
| --- | --- |
| C=C/C=C(/C(=O)[SiH3])c1ccc(C#N)cc1 | 0.0 |
| C=C/C=C(\C(=O)[SiH3])c1ccc(C#N)cc1 | 2.3 |

C11H11ClNOP (±0.7 kcal/mol)

| isomer | enthalpy above the lowest of these (kcal/mol) |
| --- | --- |
| CP(C)c1cc(-c2ccc(Cl)cc2)on1 | 0.0 |
| CP(C)c1cc(-c2ccc(Cl)cc2)no1 | 0.2 |